Computed positions (Å), a molecule relaxed and distorted. Atoms in the order of the SMILES, hydrogens last

CSC(=C=O)CC(F)(F)F

Relaxed:
{"atoms": ["C", "S", "C", "C", "O", "C", "C", "F", "F", "F", "H", "H", "H", "H", "H"],
 "positions": [[-1.893, 1.405, 0.167], [-0.208, 1.888, 0.611], [0.644, 0.359, 0.735], [0.668, -0.109, 1.973], [0.68, -0.49, 3.066], [1.382, -0.315, -0.387], [0.558, -1.333, -1.139], [-0.521, -0.791, -1.715], [1.283, -1.901, -2.11], [0.129, -2.311, -0.335], [-2.301, 0.731, 0.916], [-1.924, 0.946, -0.815], [-2.472, 2.326, 0.159], [2.264, -0.842, -0.024], [1.71, 0.436, -1.103]]}

624.3 kJ/mol higher:
{"atoms": ["C", "S", "C", "C", "O", "C", "C", "F", "F", "F", "H", "H", "H", "H", "H"],
 "positions": [[-1.986, 1.497, 0.128], [-0.27, 1.984, 0.49], [0.501, 0.384, 0.74], [0.624, -0.116, 1.888], [0.802, -0.477, 3.082], [1.316, -0.245, -0.328], [0.43, -1.315, -0.985], [-0.686, -0.68, -1.788], [1.307, -1.944, -2.122], [0.009, -2.113, -0.361], [-2.311, 0.725, 0.831], [-1.962, 0.989, -0.871], [-2.405, 2.175, 0.197], [2.28, -0.79, -0.078], [1.819, 0.293, -0.943]]}